Vibrations (calculated, isolated molecules, harmonic)

**C[C@H](F)Oc1csnn1, C4H5FN2OS**

Vibrational wavenumbers, cm⁻¹: 28, 65, 155, 229, 261, 314, 405, 475, 525, 586, 600, 683, 717, 766, 816, 888, 901, 945, 1013, 1133, 1140, 1175, 1194, 1267, 1362, 1395, 1402, 1444, 1494, 1497, 1558, 3066, 3122, 3156, 3160, 3277
Zero-point energy: 60.3 kcal/mol
Entropy at 298.15 K (vibrations below 60 cm^-1 counted as 60): 383.0 J/(mol K)
Rotational constants (GHz): 4.322, 0.756, 0.708

**C[C@H](F)[Si@](C)(c1ncns1)[C@@H](F)CCCc1ccccc1, C15H20F2N2SSi**

Vibrational wavenumbers, cm⁻¹: 13, 23, 24, 38, 52, 58, 64, 76, 92, 116, 122, 138, 143, 145, 186, 211, 229, 230, 231, 263, 277, 333, 354, 383, 400, 411, 432, 470, 486, 491, 547, 589, 628, 641, 651, 675, 702, 713, 737, 753, 785, 792, 797, 811, 824, 862, 882, 891, 896, 923, 926, 943, 987, 990, 995, 1006, 1018, 1039, 1051, 1053, 1062, 1073, 1104, 1130, 1144, 1172, 1178, 1180, 1200, 1204, 1231, 1262, 1293, 1294, 1296, 1314, 1323, 1339, 1349, 1350, 1352, 1380, 1388, 1406, 1416, 1462, 1463, 1473, 1478, 1483, 1486, 1495, 1503, 1507, 1533, 1630, 1653, 3024, 3027, 3035, 3036, 3038, 3046, 3058, 3071, 3082, 3097, 3114, 3119, 3128, 3129, 3167, 3169, 3185, 3194, 3207, 3230
Zero-point energy: 204.9 kcal/mol
Entropy at 298.15 K (vibrations below 60 cm^-1 counted as 60): 669.2 J/(mol K)
Rotational constants (GHz): 0.388, 0.170, 0.159